Geometry (computed, isolated molecules, Å, at the energy minimum):

30
C11H15NO2S
H 3.83 -1.39 3.08
C -0.75 1.12 0.66
H 1.39 -1.32 3.45
N -1.67 1.51 -0.14
H -3.33 0.30 -1.90
C 3.16 -1.35 2.24
O -0.59 -0.02 -2.47
C 2.80 -1.31 -0.14
H -1.86 3.10 -1.50
C 1.79 -1.32 2.44
H 3.19 -1.31 -1.15
S -1.33 1.18 -2.75
H 4.74 -1.38 0.78
C 3.67 -1.35 0.94
H -0.17 2.55 -1.29
H -0.86 -1.78 2.46
C -1.06 0.26 1.83
H 0.30 1.37 0.47
C 0.90 -1.27 1.36
C 1.43 -1.27 0.07
C -1.22 2.23 -1.30
H -2.13 0.28 2.01
H -0.55 0.66 2.71
H -3.13 0.07 -3.67
O -0.98 1.99 -3.88
C -0.58 -1.18 1.59
H -1.11 -1.59 0.73
H 0.75 -1.23 -0.78
C -3.04 0.77 -2.84
H -3.61 1.67 -3.03

Structure: CS(=O)(=O)C/N=C/CCc1ccccc1